Reaction enthalpies from bond strengths, computed (isolated molecules, 298.15 K, bond dissociation enthalpies in kcal/mol, ±0.5 kcal/mol)

CSc1nnn[nH]1 + ClCl (chlorine) → ClCSc1nnn[nH]1 + Cl (hydrogen chloride): ΔH -24.1 kcal/mol
  broken: C-H in CSc1nnn[nH]1 96.9, Cl-Cl in ClCl (chlorine) 57.8
  formed: C-Cl in ClCSc1nnn[nH]1 75.8, H-Cl in Cl (hydrogen chloride) 103.0

BrCCCCCBr + S (hydrogen sulfide) → SCCCCCBr + Br (hydrogen bromide): ΔH 0.4 kcal/mol
  broken: C-Br in BrCCCCCBr 71.4, S-H in S (hydrogen sulfide) 90.9
  formed: C-S in SCCCCCBr 74.7, Br-H in Br (hydrogen bromide) 87.2